## Computed bonds broken and formed (isolated molecules, 298.15 K, bond dissociation enthalpies in kJ/mol, ±2 kJ/mol)

CCc1ccc2ccc([N+](=O)[O-])cc2n1 + hydrogen bromide, Br → bromomethane, CBr + Cc1ccc2ccc([N+](=O)[O-])cc2n1; broken C-C in CCc1ccc2ccc([N+](=O)[O-])cc2n1 330, Br-H in hydrogen bromide, Br 365; formed C-Br in bromomethane, CBr 294, C-H in Cc1ccc2ccc([N+](=O)[O-])cc2n1 381; ΔH 695 - 675 = 20 kJ/mol

CC(=O)C1COC(S)C1 + hydrogen bromide, Br → bromomethane, CBr + O=CC1COC(S)C1; broken C-C in CC(=O)C1COC(S)C1 354, Br-H in hydrogen bromide, Br 365; formed C-Br in bromomethane, CBr 294, C-H in O=CC1COC(S)C1 376; ΔH 719 - 670 = 49 kJ/mol

C=CCC(=O)SC + hydrogen, [H][H] → CSC=O + propene, C=CC; broken C-C in C=CCC(=O)SC 284, H-H in hydrogen, [H][H] 435; formed C-H in CSC=O 369, C-H in propene, C=CC 366; ΔH 719 - 735 = -16 kJ/mol

CC(S)=C=O + chloromethane, CCl → CSC(C)=C=O + hydrogen chloride, Cl; broken S-H in CC(S)=C=O 298, C-Cl in chloromethane, CCl 350; formed S-C in CSC(C)=C=O 246, H-Cl in hydrogen chloride, Cl 431; ΔH 648 - 677 = -29 kJ/mol

COCOC(=O)C(C)N + bromine, BrBr → NBr + COCOC(=O)C(C)Br; broken N-C in COCOC(=O)C(C)N 335, Br-Br in bromine, BrBr 192; formed N-Br in NBr 218, C-Br in COCOC(=O)C(C)Br 258; ΔH 527 - 476 = 51 kJ/mol